**Enthalpies of isomers, computed (gas phase, 298.15 K)**

C7H10N2O (±0.009 eV)

isomer	relative enthalpy (eV)
CC(=O)C[N@]1C[C@@H]1CC#N	0.187
CC(=O)C[N@]1C[C@H]1CC#N	0.000

C23H38O (±0.015 eV)

isomer	relative enthalpy (eV)
CC(C)[C@]1(/C=C/[C@H]2CC[C@@H](C)C2)CCC[C@H]2CC[C@H]3CCO[C@H]3[C@H]21	0.000
CC(C)[C@]1(/C=C/[C@@H]2CC[C@H](C)C2)CCC[C@H]2CC[C@H]3CCO[C@@H]3[C@@H]21	0.443
CC(C)[C@]1(/C=C/[C@H]2CC[C@H](C)C2)CCC[C@@H]2CC[C@H]3CCO[C@H]3[C@@H]21	0.065
CC(C)[C@]1(/C=C\[C@@H]2CC[C@H](C)C2)CCC[C@H]2CC[C@H]3CCO[C@H]3[C@@H]21	0.374

C7H10O4 (±0.009 eV)

isomer	relative enthalpy (eV)
CC(=O)O/C=C/COC(C)=O	0.000
CC(=O)O/C=C\COC(C)=O	0.011

C7H10N2S (±0.02 eV)

isomer	relative enthalpy (eV)
CCc1ccnc(SC)n1	0.000
CN(C)c1ccc(S)nc1	0.653

C6H8N2O2 (±0.02 eV)

isomer	relative enthalpy (eV)
CO[C@](O)(C#N)CCC#N	0.254
CC(=O)[C@](N)(C#N)CC=O	0.010
N#CCC[C@](O)(C#N)CO	0.020
COCCC(O)(C#N)C#N	0.824
N#CC[C@](O)(C#N)CCO	0.000
N#C[C@](N)(C=O)C[C@H]1CO1	1.260

C14H21OPS (±0.012 eV)

isomer	relative enthalpy (eV)
COC[P@](C)c1ccc2c(c1)CC[C@H](S)CC2	0.000
COC[P@](C)c1ccc2c(c1)CC[C@@H](S)CC2	0.043

C8H14F3N (±0.01 eV)

isomer	relative enthalpy (eV)
NC[C@H]1CCCC[C@@H]1C(F)(F)F	0.000
NC[C@H]1CCCC[C@H]1C(F)(F)F	0.078

C14H22ClN3 (±0.012 eV)

isomer	relative enthalpy (eV)
Cl[C@]1(/C=N/[C@H]2CC[C@@H]3[C@H]4CNC[C@@H]4C[C@H]32)CCN1	0.411
Cl[C@]1(/C=N/[C@@H]2CC[C@H]3[C@@H]2C[C@@H]2CNC[C@H]23)CCN1	0.000
Cl[C@]1(/C=N/[C@H]2CC[C@H]3[C@H]4CNC[C@@H]4C[C@@H]32)CCN1	0.735
Cl[C@]1(/C=N/[C@@H]2CC[C@H]3[C@H]4CNC[C@@H]4C[C@@H]32)CCN1	0.747